**Effects of one substituent (calculated, isolated molecules, 298.15 K, ±0.02 eV)**

Bond dissociation enthalpy

substituent	molecule	product	bond dissociation enthalpy (eV)
dimethylamino	CC(=O)c1ccc(N(C)C)s1	CC(=O)c1[c]cc(N(C)C)s1 + [H]	4.966
methoxy	COc1ccc(C(C)=O)s1	COc1c[c]c(C(C)=O)s1 + [H]	4.972
aminomethyl	CC(=O)c1ccc(CN)s1	CC(=O)c1[c]cc(CN)s1 + [H]	4.976
amino	CC(=O)c1ccc(N)s1	CC(=O)c1[c]cc(N)s1 + [H]	4.976
benzyl	CC(=O)c1ccc(Cc2ccccc2)s1	CC(=O)c1[c]cc(Cc2ccccc2)s1 + [H]	4.978
acetoxy	CC(=O)Oc1ccc(C(C)=O)s1	CC(=O)Oc1c[c]c(C(C)=O)s1 + [H]	4.981
tert-butyl	CC(=O)c1ccc(C(C)(C)C)s1	CC(=O)c1[c]cc(C(C)(C)C)s1 + [H]	4.981
cyclopropyl	CC(=O)c1ccc(C2CC2)s1	CC(=O)c1[c]cc(C2CC2)s1 + [H]	4.981
hydroxy	CC(=O)c1ccc(O)s1	CC(=O)c1[c]cc(O)s1 + [H]	4.983
methylthio	CSc1ccc(C(C)=O)s1	CSc1c[c]c(C(C)=O)s1 + [H]	4.984
isopropyl	CC(=O)c1ccc(C(C)C)s1	CC(=O)c1[c]cc(C(C)C)s1 + [H]	4.985
ethyl	CCc1ccc(C(C)=O)s1	CCc1c[c]c(C(C)=O)s1 + [H]	4.985
methyl	CC(=O)c1ccc(C)s1	CC(=O)c1[c]cc(C)s1 + [H]	4.986
acetamido	CC(=O)Nc1ccc(C(C)=O)s1	CC(=O)Nc1c[c]c(C(C)=O)s1 + [H]	4.986
bromo	CC(=O)c1ccc(Br)s1	CC(=O)c1[c]cc(Br)s1 + [H]	4.989
phenyl	CC(=O)c1ccc(-c2ccccc2)s1	CC(=O)c1[c]cc(-c2ccccc2)s1 + [H]	4.990
hydroxymethyl	CC(=O)c1ccc(CO)s1	CC(=O)c1[c]cc(CO)s1 + [H]	4.991
acetyl	CC(=O)c1ccc(C(C)=O)s1	CC(=O)c1[c]cc(C(C)=O)s1 + [H]	4.992
chloro	CC(=O)c1ccc(Cl)s1	CC(=O)c1[c]cc(Cl)s1 + [H]	4.994
fluoro	CC(=O)c1ccc(F)s1	CC(=O)c1[c]cc(F)s1 + [H]	4.996
vinyl	C=Cc1ccc(C(C)=O)s1	C=Cc1c[c]c(C(C)=O)s1 + [H]	4.996
H	2-acetylthiophene (CC(=O)c1cccs1)	CC(=O)c1[c]ccs1 + [H]	4.997
ethynyl	C#Cc1ccc(C(C)=O)s1	C#Cc1c[c]c(C(C)=O)s1 + [H]	5.005
formyl	CC(=O)c1ccc(C=O)s1	CC(=O)c1[c]cc(C=O)s1 + [H]	5.006
carbamoyl	CC(=O)c1ccc(C(N)=O)s1	CC(=O)c1[c]cc(C(N)=O)s1 + [H]	5.008
methoxycarbonyl	COC(=O)c1ccc(C(C)=O)s1	COC(=O)c1c[c]c(C(C)=O)s1 + [H]	5.010
methylsulfonyl	CC(=O)c1ccc(S(C)(=O)=O)s1	CC(=O)c1[c]cc(S(C)(=O)=O)s1 + [H]	5.012
carboxy	CC(=O)c1ccc(C(=O)O)s1	CC(=O)c1[c]cc(C(=O)O)s1 + [H]	5.017
nitro	CC(=O)c1ccc([N+](=O)[O-])s1	CC(=O)c1[c]cc([N+](=O)[O-])s1 + [H]	5.018
trifluoromethyl	CC(=O)c1ccc(C(F)(F)F)s1	CC(=O)c1[c]cc(C(F)(F)F)s1 + [H]	5.027
cyano	CC(=O)c1ccc(C#N)s1	CC(=O)c1[c]cc(C#N)s1 + [H]	5.030

substituent	molecule	product	bond dissociation enthalpy (eV)
carbamoyl	COC(=O)C1CCN(C(N)=O)C(=O)C1	COC(=O)[C]1CCN(C(N)=O)C(=O)C1 + [H]	3.887
acetyl	COC(=O)C1CCN(C(C)=O)C(=O)C1	COC(=O)[C]1CCN(C(C)=O)C(=O)C1 + [H]	3.888
phenyl	COC(=O)C1CCN(c2ccccc2)C(=O)C1	COC(=O)[C]1CCN(c2ccccc2)C(=O)C1 + [H]	3.896
methoxycarbonyl	COC(=O)C1CCN(C(=O)OC)C(=O)C1	COC(=O)[C]1CCN(C(=O)OC)C(=O)C1 + [H]	3.897
formyl	COC(=O)C1CCN(C=O)C(=O)C1	COC(=O)[C]1CCN(C=O)C(=O)C1 + [H]	3.918
carboxy	COC(=O)C1CCN(C(=O)O)C(=O)C1	COC(=O)[C]1CCN(C(=O)O)C(=O)C1 + [H]	3.923
H	COC(=O)C1CCNC(=O)C1	COC(=O)[C]1CCNC(=O)C1 + [H]	3.937
cyclopropyl	COC(=O)C1CCN(C2CC2)C(=O)C1	COC(=O)[C]1CCN(C2CC2)C(=O)C1 + [H]	3.939
methyl	COC(=O)C1CCN(C)C(=O)C1	COC(=O)[C]1CCN(C)C(=O)C1 + [H]	3.942
ethyl	CCN1CCC(C(=O)OC)CC1=O	CCN1CC[C](C(=O)OC)CC1=O + [H]	3.942
methylthio	COC(=O)C1CCN(SC)C(=O)C1	COC(=O)[C]1CCN(SC)C(=O)C1 + [H]	3.944
methylsulfonyl	COC(=O)C1CCN(S(C)(=O)=O)C(=O)C1	COC(=O)[C]1CCN(S(C)(=O)=O)C(=O)C1 + [H]	3.948
amino	COC(=O)C1CCN(N)C(=O)C1	COC(=O)[C]1CCN(N)C(=O)C1 + [H]	3.950
mercapto	COC(=O)C1CCN(S)C(=O)C1	COC(=O)[C]1CCN(S)C(=O)C1 + [H]	3.951
hydroxymethyl	COC(=O)C1CCN(CO)C(=O)C1	COC(=O)[C]1CCN(CO)C(=O)C1 + [H]	3.951
dimethylamino	COC(=O)C1CCN(N(C)C)C(=O)C1	COC(=O)[C]1CCN(N(C)C)C(=O)C1 + [H]	3.954
vinyl	C=CN1CCC(C(=O)OC)CC1=O	C=CN1CC[C](C(=O)OC)CC1=O + [H]	3.955
bromo	COC(=O)C1CCN(Br)C(=O)C1	COC(=O)[C]1CCN(Br)C(=O)C1 + [H]	3.956
methoxy	COC(=O)C1CCN(OC)C(=O)C1	COC(=O)[C]1CCN(OC)C(=O)C1 + [H]	3.957
tert-butyl	COC(=O)C1CCN(C(C)(C)C)C(=O)C1	COC(=O)[C]1CCN(C(C)(C)C)C(=O)C1 + [H]	3.959
chloro	COC(=O)C1CCN(Cl)C(=O)C1	COC(=O)[C]1CCN(Cl)C(=O)C1 + [H]	3.960
benzyl	COC(=O)C1CCN(Cc2ccccc2)C(=O)C1	COC(=O)[C]1CCN(Cc2ccccc2)C(=O)C1 + [H]	3.962
aminomethyl	COC(=O)C1CCN(CN)C(=O)C1	COC(=O)[C]1CCN(CN)C(=O)C1 + [H]	3.966
trifluoromethyl	COC(=O)C1CCN(C(F)(F)F)C(=O)C1	COC(=O)[C]1CCN(C(F)(F)F)C(=O)C1 + [H]	3.966
fluoro	COC(=O)C1CCN(F)C(=O)C1	COC(=O)[C]1CCN(F)C(=O)C1 + [H]	3.968
cyano	COC(=O)C1CCN(C#N)C(=O)C1	COC(=O)[C]1CCN(C#N)C(=O)C1 + [H]	3.971
ethynyl	C#CN1CCC(C(=O)OC)CC1=O	C#CN1CC[C](C(=O)OC)CC1=O + [H]	3.972
hydroxy	COC(=O)C1CCN(O)C(=O)C1	COC(=O)[C]1CCN(O)C(=O)C1 + [H]	3.976
nitro	COC(=O)C1CCN([N+](=O)[O-])C(=O)C1	COC(=O)[C]1CCN([N+](=O)[O-])C(=O)C1 + [H]	3.978
isopropyl	COC(=O)C1CCN(C(C)C)C(=O)C1	COC(=O)[C]1CCN(C(C)C)C(=O)C1 + [H]	3.978
acetamido	COC(=O)C1CCN(NC(C)=O)C(=O)C1	COC(=O)[C]1CCN(NC(C)=O)C(=O)C1 + [H]	3.991
acetoxy	COC(=O)C1CCN(OC(C)=O)C(=O)C1	COC(=O)[C]1CCN(OC(C)=O)C(=O)C1 + [H]	4.009

Deprotonation enthalpy

substituent	molecule	product	deprotonation enthalpy (eV)
nitro	COC(=O)CNC(=O)C[N+](=O)[O-]	COC(=O)CNC(=O)[CH-][N+](=O)[O-]	14.297
formyl	COC(=O)CNC(=O)CC=O	COC(=O)CNC(=O)[CH-]C=O	14.517
acetyl	COC(=O)CNC(=O)CC(C)=O	COC(=O)CNC(=O)[CH-]C(C)=O	14.722
carboxy	COC(=O)CNC(=O)CC(=O)O	COC(=O)CNC(=O)[CH-]C(=O)O	14.736
cyano	COC(=O)CNC(=O)CC#N	COC(=O)CNC(=O)[CH-]C#N	14.818
methoxycarbonyl	COC(=O)CNC(=O)CC(=O)OC	COC(=O)[CH-]C(=O)NCC(=O)OC	14.841
methylsulfonyl	COC(=O)CNC(=O)CS(C)(=O)=O	COC(=O)CNC(=O)[CH-]S(C)(=O)=O	14.905
carbamoyl	COC(=O)CNC(=O)CC(N)=O	COC(=O)CNC(=O)[CH-]C(N)=O	15.037
nitroamino	COC(=O)CNC(=O)CN[N+](=O)[O-]	COC(=O)CNC(=O)[CH-]N[N+](=O)[O-]	15.264
methylsulfinyl	COC(=O)CNC(=O)CS(C)=O	COC(=O)CNC(=O)[CH-]S(C)=O	15.328
trifluoromethyl	COC(=O)CNC(=O)CC(F)(F)F	COC(=O)CNC(=O)[CH-]C(F)(F)F	15.373
ethynyl	C#CCC(=O)NCC(=O)OC	C#C[CH-]C(=O)NCC(=O)OC	15.403
vinyl	C=CCC(=O)NCC(=O)OC	C=C[CH-]C(=O)NCC(=O)OC	15.489
phenyl	COC(=O)CNC(=O)Cc1ccccc1	COC(=O)CNC(=O)[CH-]c1ccccc1	15.517
methylthio	COC(=O)CNC(=O)CSC	COC(=O)CNC(=O)[CH-]SC	15.627
mercapto	COC(=O)CNC(=O)CS	COC(=O)CNC(=O)[CH-]S	15.659
acetamido	COC(=O)CNC(=O)CNC(C)=O	COC(=O)CNC(=O)[CH-]NC(C)=O	15.736
bromo	COC(=O)CNC(=O)CBr	COC(=O)CNC(=O)[CH-]Br	15.739
chloro	COC(=O)CNC(=O)CCl	COC(=O)CNC(=O)[CH-]Cl	15.793
dimethoxyphosphoryloxy	COC(=O)CNC(=O)COP(=O)(OC)OC	COC(=O)CNC(=O)[CH-]OP(=O)(OC)OC	15.830
hydroxymethyl	COC(=O)CNC(=O)CCO	COC(=O)CNC(=O)[CH-]CO	15.943
benzyl	COC(=O)CNC(=O)CCc1ccccc1	COC(=O)CNC(=O)[CH-]Cc1ccccc1	15.944
acetoxy	COC(=O)CNC(=O)COC(C)=O	COC(=O)CNC(=O)[CH-]OC(C)=O	15.957
tert-butyl	COC(=O)CNC(=O)CC(C)(C)C	COC(=O)CNC(=O)[CH-]C(C)(C)C	16.083
aminomethyl	COC(=O)CNC(=O)CCN	COC(=O)CNC(=O)[CH-]CN	16.090
cyclopropyl	COC(=O)CNC(=O)CC1CC1	COC(=O)CNC(=O)[CH-]C1CC1	16.118
isopropyl	COC(=O)CNC(=O)CC(C)C	COC(=O)CNC(=O)[CH-]C(C)C	16.146
ethyl	CCCC(=O)NCC(=O)OC	CC[CH-]C(=O)NCC(=O)OC	16.158
fluoro	COC(=O)CNC(=O)CF	COC(=O)CNC(=O)[CH-]F	16.178
dimethylamino	COC(=O)CNC(=O)CN(C)C	COC(=O)CNC(=O)[CH-]N(C)C	16.184
hydroxy	COC(=O)CNC(=O)CO	COC(=O)CNC(=O)[CH-]O	16.189
methoxy	COCC(=O)NCC(=O)OC	CO[CH-]C(=O)NCC(=O)OC	16.205
H	COC(=O)CNC(C)=O	[CH2-]C(=O)NCC(=O)OC	16.205
methyl	CCC(=O)NCC(=O)OC	C[CH-]C(=O)NCC(=O)OC	16.207
amino	COC(=O)CNC(=O)CN	COC(=O)CNC(=O)[CH-]N	16.271